Calculated heats of reaction (gas phase, 298.15 K, ±0.6 kcal/mol)

reaction	type	reaction enthalpy (kcal/mol)
CC(=O)OCNCCO + chlorine (ClCl) -> CC(=O)OCNCC(O)Cl + hydrogen chloride (Cl)	chlorination of a saturated carbon	-35.4
CC(=O)OCNCCO + water (O) -> acetic acid (CC(=O)O) + OCCNCO	hydrolysis of the C(=O)-O bond	3.4
C=Cc1cncnc1C + hydrogen chloride (Cl) -> Cc1ncncc1CCCl	addition of hydrogen chloride to the C=C bond	-13.0
C=Cc1cncnc1C + hydrogen bromide (Br) -> Cc1ncncc1C(C)Br	addition of hydrogen bromide to the C=C bond	-16.2
COC(=O)OCN(C)C + chlorine (ClCl) -> COC(=O)OCN(C)CCl + hydrogen chloride (Cl)	chlorination of a saturated carbon	-31.1
COC(=O)OCN(C)C + chlorine (ClCl) -> CN(C)COC(=O)OCCl + hydrogen chloride (Cl)	chlorination of a saturated carbon	-26.1
CC[Si](C)(C)C + chlorine (ClCl) -> CC(Cl)[Si](C)(C)C + hydrogen chloride (Cl)	chlorination of a saturated carbon	-30.3
CC[Si](C)(C)C + methane (C) -> ethane (CC) + C[Si](C)(C)C	exchange of groups with methane	-0.5
COC(=O)C(C)CO + chlorine (ClCl) -> CC(CO)C(=O)OCCl + hydrogen chloride (Cl)	chlorination of a saturated carbon	-28.1
COC(=O)C(C)CO -> C=C(C)C(=O)OC + water (O)	loss of water	8.3
NCc1ccccc1S + methane (C) -> methylamine (CN) + Cc1ccccc1S	exchange of groups with methane	5.8
NCc1ccccc1S + nitric acid (O[N+](=O)[O-]) -> NCc1cc([N+](=O)[O-])ccc1S + water (O)	nitration of the aromatic ring with nitric acid	-31.1
NCC1CCN1 + methane (C) -> CC1CCN1 + methylamine (CN)	exchange of groups with methane	5.6
NCC1CCN1 + chlorine (ClCl) -> NCC1(Cl)CCN1 + hydrogen chloride (Cl)	chlorination of a saturated carbon	-35.5
Cc1cc([N+](=O)[O-])no1 + chlorine (ClCl) -> O=[N+]([O-])c1cc(CCl)on1 + hydrogen chloride (Cl)	chlorination of a saturated carbon	-22.0
Cc1cc([N+](=O)[O-])no1 + 3 hydrogen ([H][H]) -> Cc1cc(N)no1 + 2 water (O)	reduction of the nitro group with hydrogen	-119.2
C=CC(C=O)OC=N + hydrogen bromide (Br) -> CC(Br)C(C=O)OC=N	addition of hydrogen bromide to the C=C bond	-19.2
C=CC(C=O)OC=N + water (O) -> N=COC(C=O)CCO	addition of water to the C=C bond	-13.1
CC(O)=CS(C)=O + water (O) -> CC(O)C(O)S(C)=O	addition of water to the C=C bond	-4.0
CC(O)=CS(C)=O + hydrogen bromide (Br) -> CS(=O)CC(C)(O)Br	addition of hydrogen bromide to the C=C bond	-12.6
C#CC(O)(O)CCN + hydrogen ([H][H]) -> C=CC(O)(O)CCN	hydrogenation of the C#C bond to C=C	-44.7
C#CC(O)(O)CCN + chlorine (ClCl) -> C#CC(O)(O)C(Cl)CN + hydrogen chloride (Cl)	chlorination of a saturated carbon	-26.4
CC(=N)OCCl + water (O) -> CC(=N)OCO + hydrogen chloride (Cl)	exchange of chlorine for hydroxyl	-4.5
CC(=N)OCCl + hydrogen ([H][H]) -> CC(N)OCCl	hydrogenation of the C=N bond	-17.0